# Geometry (calculated, gas phase, Å, at the energy minimum)

44
C11H21F3N2O5SSi
C 1.781 -0.908 3.942
N 1.267 0.029 -0.852
C -0.676 -0.693 -3.249
H -0.017 1.078 5.838
H 0.745 0.863 1.607
H 0.549 2.080 4.503
H 1.950 -1.238 4.969
H -1.604 -1.647 -1.586
Si 0.059 -0.231 3.748
H 1.544 1.928 -3.634
H -1.093 -2.409 3.564
O 2.894 3.034 -1.508
H 0.063 1.810 -2.709
F -3.365 -1.089 -3.893
C -0.613 -1.277 -1.849
F -2.294 0.011 -5.390
O -1.849 -1.321 0.886
C -0.167 1.305 4.782
H -0.942 -1.492 -3.940
H -1.004 1.040 1.856
O -1.743 0.294 -3.254
F -3.607 1.049 -4.029
H -1.145 -1.788 5.218
H 1.931 -1.759 3.278
O 1.218 2.643 -0.184
H 2.531 -0.152 3.707
C -0.160 0.355 1.946
O 0.542 -1.977 1.017
C -0.140 -0.268 -0.806
H -1.171 1.716 4.668
H 1.404 -0.721 -3.749
C -2.731 0.067 -4.123
H 1.854 -0.759 -0.632
C 0.581 -0.002 -3.761
H 2.812 0.686 -2.036
H 0.074 -2.126 -1.844
C 0.963 1.265 -2.996
N 1.996 2.334 -1.070
H 0.402 0.260 -4.803
H -2.233 -1.137 3.987
H -0.719 0.654 -0.855
C -1.225 -1.510 4.166
C 1.799 0.965 -1.757
S -0.462 -0.957 0.831

Structure: C[Si](C)(C)CS(=O)(=O)[C@@H]1C[C@@H](OC(F)(F)F)CC[C@@H]([N+](=O)[O-])N1

44
C11H21F3N2O5SSi
H -1.339 -0.170 -1.884
Si 3.018 0.458 -0.509
H -1.066 1.278 0.640
H 1.529 2.430 -0.751
C 1.986 1.896 0.083
H 5.128 0.295 -1.799
C -1.274 -1.947 0.246
C 3.532 -0.626 0.912
C -2.651 -0.574 3.202
O 1.561 -2.741 -0.498
O -1.459 3.478 -0.259
H 1.195 1.598 0.771
F -2.698 -1.791 3.750
H -4.420 -0.572 0.517
H 2.776 -1.135 -2.390
H -0.742 -2.627 0.912
F -3.922 -0.184 3.031
C -3.419 -0.546 0.090
H 2.622 2.603 0.619
C -0.291 -0.901 -0.278
H -3.382 1.533 0.703
H 4.102 -1.487 0.564
C -3.051 0.923 -0.136
H 5.120 1.725 -0.769
H 4.208 1.723 -2.276
C -1.549 1.152 -0.324
S 0.899 -1.765 -1.317
N -1.405 2.505 -0.994
H -1.651 -2.535 -0.594
H -3.026 -2.193 1.409
O -1.950 -0.552 2.062
H 0.273 -0.470 0.551
C 4.505 1.108 -1.425
C -2.473 -1.360 0.974
F -2.076 0.248 4.059
H -3.580 1.274 -1.023
C 2.059 -0.542 -1.814
H 1.540 0.124 -2.504
O 0.154 -2.200 -2.470
H -3.478 -1.067 -0.867
H 4.155 -0.058 1.605
O -1.304 2.531 -2.207
H 2.675 -1.011 1.464
N -0.833 0.175 -1.077

Structure: C[Si](C)(C)CS(=O)(=O)[C@@H]1C[C@@H](OC(F)(F)F)CC[C@H]([N+](=O)[O-])N1

44
C11H21F3N2O5SSi
H 2.294 -0.087 2.741
O 1.416 -1.489 3.994
H 0.327 2.835 3.329
F 2.569 -2.574 5.455
H 1.371 -1.856 1.400
H 0.671 -2.211 -4.175
H -1.014 0.500 -5.935
H -0.501 0.350 3.863
H -0.703 -2.896 -3.315
O 0.091 2.997 -0.193
C -0.710 1.884 1.736
H 0.992 0.957 4.555
H 1.185 0.513 0.416
C 0.505 0.698 3.616
C -0.146 0.162 -2.086
H -3.377 -0.771 -4.280
H -1.653 2.072 2.243
H 0.551 0.743 -5.163
Si -1.011 -0.468 -3.666
C -2.849 -0.438 -3.385
C -0.526 0.750 -4.992
H -0.239 -1.628 2.084
C 2.626 -1.625 4.542
C 0.674 -1.110 1.782
H -1.672 0.206 1.036
O -0.993 4.174 1.275
S -0.061 -1.041 -0.820
H 1.387 2.053 2.177
C -0.415 -2.179 -4.083
H 0.880 0.467 -2.296
H -0.692 1.016 -1.680
F 3.055 -0.498 5.132
H -0.818 1.766 -4.725
H -3.198 0.568 -3.149
O 1.037 -1.928 -1.079
N -0.813 0.723 0.943
F 3.563 -1.956 3.645
N -0.535 3.129 0.845
C 1.294 -0.445 2.997
C 0.330 -0.112 0.680
H -0.847 -2.502 -5.032
O -1.376 -1.588 -0.597
C 0.449 1.938 2.725
H -3.120 -1.097 -2.560

Structure: C[Si](C)(C)CS(=O)(=O)[C@@H]1C[C@H](OC(F)(F)F)CC[C@@H]([N+](=O)[O-])N1

40
C10H24N2O2SSi
H -0.732 0.814 -3.828
N 5.020 -1.550 1.110
H 3.752 -1.602 -0.388
C 1.449 -0.897 0.316
H -3.122 3.339 -1.363
H -1.526 -0.728 -3.490
H 3.477 -0.341 3.053
H 2.792 0.850 1.955
H -3.983 -0.838 -1.610
H -0.807 -0.004 2.792
H -0.244 1.031 -1.006
C -4.099 0.242 -1.704
H -4.813 0.444 -2.505
C -1.693 0.341 -3.615
N 3.855 -1.054 0.456
H 1.422 -1.635 -0.487
H 2.524 -2.162 1.674
O -1.121 -1.718 -1.039
H -0.011 -1.946 1.502
H -1.480 1.537 0.172
C 2.638 -0.144 2.384
H 5.408 -0.800 1.663
H -3.337 3.135 -3.099
S -1.290 -0.783 0.043
H -2.337 0.493 -4.483
H 0.204 1.080 1.837
C 1.327 -0.183 3.162
C -1.252 0.839 -0.633
H 4.779 -2.306 1.747
H 1.213 -1.160 3.640
O -2.449 -0.885 0.886
C -2.681 2.903 -2.259
C 0.133 0.068 2.246
Si -2.473 1.055 -2.086
H 1.585 0.089 -0.138
H -1.725 3.396 -2.441
H -4.520 0.610 -0.768
C 2.632 -1.151 1.242
C 0.144 -0.938 1.101
H 1.342 0.558 3.961

Structure: C[Si](C)(C)CS(=O)(=O)[C@@H]1CCC[C@H](NN)C1

31
C7H16N4O2SSi
C -0.928 2.844 -1.726
H 1.757 2.825 -1.231
H 1.972 1.251 -2.046
O 0.390 1.795 1.038
C 1.336 1.833 -1.385
N -2.666 0.543 -3.548
S 1.367 1.086 0.257
C 0.362 -3.241 1.270
H -1.703 -1.342 3.047
H -3.412 1.097 -3.931
H 1.558 0.052 3.237
C -1.373 -0.860 2.125
H -2.270 -0.104 -4.207
H 2.589 -1.266 2.692
C -1.735 1.295 -2.872
C 0.828 -0.562 0.033
H 0.030 -3.826 2.129
N -2.053 2.497 -2.317
Si 0.340 -1.419 1.669
H -0.040 -0.528 -0.631
H 1.637 -1.092 -0.470
H -1.393 0.220 2.274
H -0.757 3.736 -1.148
H -0.302 -3.470 0.435
C 1.574 -1.011 2.998
N -0.493 0.886 -2.668
H 1.341 -1.568 3.907
H -2.091 -1.108 1.342
N 0.021 1.920 -1.930
H 1.366 -3.577 1.006
O 2.746 1.095 0.653

Structure: C[Si](C)(C)CS(=O)(=O)Cn1cnc(N)n1